Vibrations (computed, gas phase, harmonic):

CC(C)(C)[C@H]1CCN(C(C)(C)C)C(=O)C1, C13H25NO

Vibrational wavenumbers, cm⁻¹: 37, 42, 66, 114, 146, 162, 212, 226, 232, 241, 250, 260, 273, 287, 314, 325, 336, 367, 376, 381, 398, 432, 442, 455, 461, 483, 523, 547, 627, 659, 684, 778, 825, 858, 921, 940, 943, 946, 949, 952, 959, 964, 976, 1013, 1026, 1043, 1059, 1063, 1072, 1121, 1151, 1192, 1200, 1217, 1248, 1253, 1267, 1280, 1283, 1292, 1296, 1327, 1350, 1362, 1385, 1395, 1399, 1403, 1404, 1411, 1427, 1431, 1461, 1475, 1478, 1488, 1491, 1493, 1499, 1500, 1503, 1505, 1514, 1517, 1519, 1526, 1532, 1538, 1706, 2981, 2986, 3025, 3027, 3032, 3032, 3038, 3038, 3043, 3043, 3093, 3097, 3100, 3101, 3105, 3105, 3109, 3112, 3114, 3119, 3124, 3128, 3130, 3154, 3179
Zero-point energy: 229.4 kcal/mol
Entropy at 298.15 K (vibrations below 60 cm^-1 counted as 60): 531.5 J/(mol K)
Rotational constants (GHz): 1.280, 0.323, 0.294

O=C(Nc1cnc2ncc3ncccc3c2n1)C1CC1, C14H11N5O

Vibrational wavenumbers, cm⁻¹: 25, 41, 65, 83, 99, 114, 176, 183, 251, 252, 276, 291, 344, 349, 435, 436, 457, 492, 534, 556, 559, 598, 601, 627, 679, 682, 726, 751, 757, 771, 792, 799, 814, 838, 857, 902, 918, 921, 928, 955, 970, 980, 994, 1012, 1046, 1066, 1080, 1099, 1118, 1124, 1133, 1166, 1197, 1215, 1216, 1230, 1268, 1286, 1302, 1345, 1364, 1398, 1411, 1414, 1437, 1462, 1488, 1496, 1506, 1534, 1565, 1606, 1616, 1627, 1653, 1760, 3156, 3158, 3171, 3172, 3182, 3203, 3218, 3242, 3250, 3262, 3617
Zero-point energy: 148.3 kcal/mol
Entropy at 298.15 K (vibrations below 60 cm^-1 counted as 60): 521.0 J/(mol K)
Rotational constants (GHz): 0.947, 0.159, 0.137

NC[C@]1(/C=N/O)COCc2cnn(C(F)(F)F)c21, C9H11F3N4O2

Vibrational wavenumbers, cm⁻¹: 41, 55, 73, 89, 126, 142, 150, 174, 196, 226, 251, 288, 296, 307, 335, 364, 383, 399, 401, 427, 444, 468, 491, 529, 595, 611, 633, 663, 701, 760, 774, 819, 851, 875, 883, 926, 958, 980, 985, 1018, 1038, 1061, 1094, 1108, 1138, 1150, 1188, 1214, 1220, 1237, 1255, 1275, 1290, 1298, 1330, 1340, 1354, 1371, 1398, 1414, 1423, 1446, 1448, 1492, 1503, 1508, 1510, 1627, 1648, 1700, 2990, 2993, 3052, 3103, 3105, 3107, 3148, 3249, 3525, 3616, 3841
Zero-point energy: 136.5 kcal/mol
Entropy at 298.15 K (vibrations below 60 cm^-1 counted as 60): 529.6 J/(mol K)
Rotational constants (GHz): 0.505, 0.463, 0.292